## Conformers, calculated (gas phase, atoms numbered as in the SMILES, hydrogens last, from a machine-learned potential, ±0.4 kJ/mol)

### N/C=C/C=C\C=C\N

conformer: shape | energy above the lowest (kJ/mol)
- 1: H9-N1-C2-C3 20°; C2-C3-C4-C5 -179°; C4-C5-C6-C7 -179°; C6-C7-N8-H17 150° | 0.0
- 2: H9-N1-C2-C3 -150°; C2-C3-C4-C5 176°; C4-C5-C6-C7 -40°; C6-C7-N8-H17 16° | 12.2
- 3: H9-N1-C2-C3 21°; C2-C3-C4-C5 39°; C4-C5-C6-C7 -175°; C6-C7-N8-H17 150° | 14.2

### N\C=C/C=C/C=C/N

- 1: H9-N1-C2-C3 -23°; C2-C3-C4-C5 179°; C4-C5-C6-C7 180°; C6-C7-N8-H17 149° | 0.0
- 2: H9-N1-C2-C3 22°; C2-C3-C4-C5 30°; C4-C5-C6-C7 -178°; C6-C7-N8-H17 -19° | 5.0
- 3: H9-N1-C2-C3 24°; C2-C3-C4-C5 -176°; C4-C5-C6-C7 32°; C6-C7-N8-H17 -14° | 11.9
- 4: H9-N1-C2-C3 -156°; C2-C3-C4-C5 39°; C4-C5-C6-C7 -179°; C6-C7-N8-H17 -150° | 13.1
- 5: H9-N1-C2-C3 -153°; C2-C3-C4-C5 -30°; C4-C5-C6-C7 30°; C6-C7-N8-H17 -146° | 19.4

### N\C=C/C=C/C=C\N

- 1: H9-N1-C2-C3 154°; C2-C3-C4-C5 -179°; C4-C5-C6-C7 179°; C6-C7-N8-H17 -23° | 0.0
- 2: H9-N1-C2-C3 156°; C2-C3-C4-C5 -178°; C4-C5-C6-C7 28°; C6-C7-N8-H17 154° | 4.1
- 3: H9-N1-C2-C3 152°; C2-C3-C4-C5 30°; C4-C5-C6-C7 30°; C6-C7-N8-H17 152° | 10.6
- 4: H9-N1-C2-C3 157°; C2-C3-C4-C5 -177°; C4-C5-C6-C7 36°; C6-C7-N8-H17 -14° | 13.2
- 5: H9-N1-C2-C3 -157°; C2-C3-C4-C5 39°; C4-C5-C6-C7 31°; C6-C7-N8-H17 20° | 17.3